Relaxed molecules: calculated positions (Å); atoms in the order of the SMILES, hydrogens last

OB(O)[C@H]1COOO1:

13
OB(O)[C@H]1COOO1
O 1.120 0.694 -1.720
B -0.038 0.769 -1.021
O -1.198 1.117 -1.629
C -0.097 0.391 0.517
C -0.587 -1.065 0.772
O 0.557 -1.720 1.297
O 1.191 -0.662 2.024
O 1.245 0.366 1.012
H 1.852 0.432 -1.156
H -1.081 1.287 -2.567
H -0.698 1.077 1.113
H -0.857 -1.610 -0.130
H -1.407 -1.078 1.487

CC(C)CSC(=O)CN:

22
CC(C)CSC(=O)CN
C 0.274 -2.873 -0.280
C 0.201 -1.418 -0.727
C 0.263 -1.313 -2.244
C -1.074 -0.794 -0.171
S -1.196 0.993 -0.413
C -0.205 1.530 0.958
O 0.314 0.773 1.741
C -0.078 3.047 1.048
N 0.686 3.532 2.173
H 0.273 -2.952 0.806
H -0.580 -3.435 -0.663
H 1.181 -3.349 -0.656
H 1.047 -0.879 -0.294
H 1.190 -1.741 -2.624
H -0.567 -1.859 -2.698
H 0.208 -0.276 -2.576
H -1.154 -0.968 0.901
H -1.954 -1.216 -0.660
H 0.373 3.395 0.117
H -1.085 3.465 1.075
H 0.269 3.208 3.035
H 1.614 3.131 2.154